Conformers, calculated (isolated molecules, atoms numbered as in the SMILES, hydrogens last, ±0.4 kJ/mol)

**CN[C@H](NC(C)=O)C(C)(C)n1nncc1/C(=N\O)OC**

{"conformer": "1", "shape": "C1-N2-C3-N4 -66°; N2-C3-N4-C5 121°; C3-N4-C5-C6 180°; N2-C3-C8-C9 177°; C3-C8-N11-N12 27°; hydrogen bond N4-H···N12 2.24 Å", "relative_energy_kj_per_mol": 0.00}
{"conformer": "2", "shape": "C1-N2-C3-N4 -66°; N2-C3-N4-C5 -41°; C3-N4-C5-C6 -180°; N2-C3-C8-C9 -72°; C3-C8-N11-N12 63°; hydrogen bond N2-H···O7 2.17 Å", "relative_energy_kj_per_mol": 4.33}
{"conformer": "3", "shape": "C1-N2-C3-N4 -127°; N2-C3-N4-C5 77°; C3-N4-C5-C6 179°; N2-C3-C8-C9 -180°; C3-C8-N11-N12 74°; hydrogen bond N4-H···N12 2.07 Å; hydrogen bond O18-H···N2 1.85 Å", "relative_energy_kj_per_mol": 7.02}
{"conformer": "4", "shape": "C1-N2-C3-N4 -68°; N2-C3-N4-C5 107°; C3-N4-C5-C6 165°; N2-C3-C8-C9 -67°; C3-C8-N11-N12 -95°", "relative_energy_kj_per_mol": 9.77}
{"conformer": "5", "shape": "C1-N2-C3-N4 -66°; N2-C3-N4-C5 -41°; C3-N4-C5-C6 -176°; N2-C3-C8-C9 -71°; C3-C8-N11-N12 -123°; hydrogen bond N2-H···O7 2.15 Å", "relative_energy_kj_per_mol": 12.90}

**C=C/C=C(/C(=O)C(=O)O)[C@H]1CO1**

{"conformer": "1", "shape": "C1-C2-C3-C4 -178°; C3-C4-C5-O6 -173°; C4-C5-C7-O8 3°; C5-C7-O9-H17 -1°; C3-C4-C10-C11 -103°; hydrogen bond O9-H···O6 1.90 Å", "relative_energy_kj_per_mol": 0.00}
{"conformer": "2", "shape": "C1-C2-C3-C4 -177°; C3-C4-C5-O6 16°; C4-C5-C7-O8 5°; C5-C7-O9-H17 -2°; C3-C4-C10-C11 -108°; hydrogen bond O9-H···O6 1.96 Å", "relative_energy_kj_per_mol": 3.82}
{"conformer": "3", "shape": "C1-C2-C3-C4 178°; C3-C4-C5-O6 -26°; C4-C5-C7-O8 -12°; C5-C7-O9-H17 2°; C3-C4-C10-C11 65°; hydrogen bond O9-H···O6 2.02 Å", "relative_energy_kj_per_mol": 7.72}
{"conformer": "4", "shape": "C1-C2-C3-C4 -178°; C3-C4-C5-O6 180°; C4-C5-C7-O8 -59°; C5-C7-O9-H17 176°; C3-C4-C10-C11 -97°", "relative_energy_kj_per_mol": 12.22}
{"conformer": "5", "shape": "C1-C2-C3-C4 179°; C3-C4-C5-O6 -14°; C4-C5-C7-O8 -43°; C5-C7-O9-H17 178°; C3-C4-C10-C11 68°", "relative_energy_kj_per_mol": 14.13}

**C=C/C=C(\C(=O)C(=O)O)[C@H]1CO1**

{"conformer": "1", "shape": "C1-C2-C3-C4 -180°; C3-C4-C5-O6 -22°; C4-C5-C7-O8 -3°; C5-C7-O9-H17 1°; C3-C4-C10-C11 -65°; hydrogen bond O9-H···O6 1.95 Å", "relative_energy_kj_per_mol": 0.00}
{"conformer": "2", "shape": "C1-C2-C3-C4 -180°; C3-C4-C5-O6 -30°; C4-C5-C7-O8 -12°; C5-C7-O9-H17 2°; C3-C4-C10-C11 60°; hydrogen bond O9-H···O6 2.00 Å", "relative_energy_kj_per_mol": 7.72}
{"conformer": "3", "shape": "C1-C2-C3-C4 -178°; C3-C4-C5-O6 149°; C4-C5-C7-O8 -8°; C5-C7-O9-H17 3°; C3-C4-C10-C11 -65°; hydrogen bond O9-H···O6 1.95 Å", "relative_energy_kj_per_mol": 8.31}
{"conformer": "4", "shape": "C1-C2-C3-C4 179°; C3-C4-C5-O6 1°; C4-C5-C7-O8 51°; C5-C7-O9-H17 -175°; C3-C4-C10-C11 -88°", "relative_energy_kj_per_mol": 14.11}

**CC(=O)CCC(=O)C(=O)CCl**

{"conformer": "1", "shape": "C1-C2-C4-C5 -171°; C2-C4-C5-C6 -58°; C4-C5-C6-O7 -54°; C5-C6-C8-O9 27°; C6-C8-C10-Cl11 -175°", "relative_energy_kj_per_mol": 0.00}
{"conformer": "2", "shape": "C1-C2-C4-C5 -162°; C2-C4-C5-C6 -45°; C4-C5-C6-O7 146°; C5-C6-C8-O9 -26°; C6-C8-C10-Cl11 178°", "relative_energy_kj_per_mol": 1.41}
{"conformer": "3", "shape": "C1-C2-C4-C5 -168°; C2-C4-C5-C6 66°; C4-C5-C6-O7 11°; C5-C6-C8-O9 14°; C6-C8-C10-Cl11 75°", "relative_energy_kj_per_mol": 4.08}
{"conformer": "4", "shape": "C1-C2-C4-C5 -171°; C2-C4-C5-C6 -61°; C4-C5-C6-O7 -43°; C5-C6-C8-O9 -1°; C6-C8-C10-Cl11 -81°", "relative_energy_kj_per_mol": 4.54}